**Bond lengths and angles, computed (isolated molecules, atoms numbered as in the SMILES, hydrogens last)**

CO[C@]12CCC[C@H](O)O[C@H]1CCN2[C@@](C)(c1ncsn1)N(C)C

| bond | length (Å) |
| --- | --- |
| C1-O2 | 1.413 |
| O2-C3 | 1.439 |
| C3-C4 | 1.524 |
| C4-C5 | 1.535 |
| C5-C6 | 1.527 |
| C6-C7 | 1.510 |
| C7-O8 | 1.409 |
| C7-O9 | 1.409 |
| O9-C10 | 1.420 |
| C10-C11 | 1.520 |
| C11-C12 | 1.517 |
| C12-N13 | 1.455 |
| N13-C14 | 1.455 |
| C14-C15 | 1.540 |
| C14-C16 | 1.534 |
| C16:N17 | 1.376 |
| N17:C18 | 1.305 |
| C18:S19 | 1.704 |
| S19:N20 | 1.647 |
| C14-N21 | 1.466 |
| N21-C22 | 1.454 |
| N21-C23 | 1.455 |
| C10-C3 | 1.570 |
| N20:C16 | 1.314 |
| N13-C3 | 1.443 |
| C1-H24 | 1.092 |
| C1-H25 | 1.094 |
| C1-H26 | 1.087 |
| C4-H27 | 1.086 |
| C4-H28 | 1.088 |
| C5-H29 | 1.090 |
| C5-H30 | 1.093 |
| C6-H31 | 1.090 |
| C6-H32 | 1.089 |
| C7-H33 | 1.093 |
| O8-H34 | 0.960 |
| C10-H35 | 1.090 |
| C11-H36 | 1.088 |
| C11-H37 | 1.090 |
| C12-H38 | 1.091 |
| C12-H39 | 1.097 |
| C15-H40 | 1.088 |
| C15-H41 | 1.083 |
| C15-H42 | 1.085 |
| C18-H43 | 1.079 |
| C22-H44 | 1.096 |
| C22-H45 | 1.087 |
| C22-H46 | 1.089 |
| C23-H47 | 1.087 |
| C23-H48 | 1.090 |
| C23-H49 | 1.096 |

| angle | value (degrees) |
| --- | --- |
| C1-O2-C3 | 115.6 |
| O2-C3-C4 | 105.1 |
| O2-C3-C10 | 111.0 |
| O2-C3-N13 | 113.0 |
| C4-C3-C10 | 110.3 |
| C4-C3-N13 | 114.3 |
| C10-C3-N13 | 103.3 |
| C3-C4-C5 | 113.9 |
| C4-C5-C6 | 116.0 |
| C5-C6-C7 | 114.3 |
| C6-C7-O8 | 106.8 |
| C6-C7-O9 | 113.8 |
| O8-C7-O9 | 110.9 |
| C7-O9-C10 | 115.9 |

CO[C@]12CCC[C@H](O)O[C@@H]1CCN2[C@](C)(c1ncsn1)N(C)C

| bond | length (Å) |
| --- | --- |
| C1-O2 | 1.421 |
| O2-C3 | 1.434 |
| C3-C4 | 1.530 |
| C4-C5 | 1.526 |
| C5-C6 | 1.528 |
| C6-C7 | 1.527 |
| C7-O8 | 1.396 |
| C7-O9 | 1.422 |
| O9-C10 | 1.404 |
| C10-C11 | 1.514 |
| C11-C12 | 1.517 |
| C12-N13 | 1.459 |
| N13-C14 | 1.459 |
| C14-C15 | 1.546 |
| C14-C16 | 1.530 |
| C16:N17 | 1.373 |
| N17:C18 | 1.303 |
| C18:S19 | 1.706 |
| S19:N20 | 1.645 |
| C14-N21 | 1.467 |
| N21-C22 | 1.455 |
| N21-C23 | 1.452 |
| C10-C3 | 1.562 |
| N20:C16 | 1.315 |
| N13-C3 | 1.448 |
| C1-H24 | 1.090 |
| C1-H25 | 1.088 |
| C1-H26 | 1.087 |
| C4-H27 | 1.090 |
| C4-H28 | 1.087 |
| C5-H29 | 1.092 |
| C5-H30 | 1.089 |
| C6-H31 | 1.093 |
| C6-H32 | 1.091 |
| C7-H33 | 1.089 |
| O8-H34 | 0.968 |
| C10-H35 | 1.096 |
| C11-H36 | 1.088 |
| C11-H37 | 1.088 |
| C12-H38 | 1.089 |
| C12-H39 | 1.096 |
| C15-H40 | 1.085 |
| C15-H41 | 1.088 |
| C15-H42 | 1.087 |
| C18-H43 | 1.079 |
| C22-H44 | 1.089 |
| C22-H45 | 1.096 |
| C22-H46 | 1.086 |
| C23-H47 | 1.090 |
| C23-H48 | 1.086 |
| C23-H49 | 1.095 |

| angle | value (degrees) |
| --- | --- |
| C1-O2-C3 | 116.7 |
| O2-C3-C4 | 103.8 |
| O2-C3-C10 | 112.4 |
| O2-C3-N13 | 112.9 |
| C4-C3-C10 | 108.9 |
| C4-C3-N13 | 116.9 |
| C10-C3-N13 | 102.1 |
| C3-C4-C5 | 114.5 |
| C4-C5-C6 | 116.2 |
| C5-C6-C7 | 115.7 |
| C6-C7-O8 | 111.8 |
| C6-C7-O9 | 114.8 |
| O8-C7-O9 | 110.2 |
| C7-O9-C10 | 119.9 |

CO[C@]12CCC[C@H](Sc3ccncc3)[C@H]1CSCN2

| bond | length (Å) |
| --- | --- |
| C1-O2 | 1.418 |
| O2-C3 | 1.418 |
| C3-C4 | 1.525 |
| C4-C5 | 1.522 |
| C5-C6 | 1.521 |
| C6-C7 | 1.527 |
| C7-S8 | 1.825 |
| S8-C9 | 1.761 |
| C9:C10 | 1.392 |
| C10:C11 | 1.389 |
| C11:N12 | 1.335 |
| N12:C13 | 1.336 |
| C13:C14 | 1.388 |
| C7-C15 | 1.535 |
| C15-C16 | 1.528 |
| C16-S17 | 1.811 |
| S17-C18 | 1.818 |
| C18-N19 | 1.444 |
| C15-C3 | 1.551 |
| N19-C3 | 1.460 |
| C14:C9 | 1.395 |
| C1-H20 | 1.091 |
| C1-H21 | 1.086 |
| C1-H22 | 1.090 |
| C4-H23 | 1.093 |
| C4-H24 | 1.090 |
| C5-H25 | 1.090 |
| C5-H26 | 1.094 |
| C6-H27 | 1.095 |
| C6-H28 | 1.090 |
| C7-H29 | 1.090 |
| C10-H30 | 1.079 |
| C11-H31 | 1.083 |
| C13-H32 | 1.082 |
| C14-H33 | 1.081 |
| C15-H34 | 1.095 |
| C16-H35 | 1.088 |
| C16-H36 | 1.089 |
| C18-H37 | 1.087 |
| C18-H38 | 1.088 |
| N19-H39 | 1.011 |

| angle | value (degrees) |
| --- | --- |
| C1-O2-C3 | 115.8 |
| O2-C3-C4 | 111.3 |
| O2-C3-C15 | 103.1 |
| O2-C3-N19 | 108.3 |
| C4-C3-C15 | 110.8 |
| C4-C3-N19 | 108.2 |
| C15-C3-N19 | 115.0 |
| C3-C4-C5 | 112.7 |
| C4-C5-C6 | 110.7 |
| C5-C6-C7 | 111.2 |
| C6-C7-S8 | 105.8 |
| C6-C7-C15 | 112.2 |
| S8-C7-C15 | 111.1 |
| C7-S8-C9 | 106.1 |

CO[C@]12CCC[C@@H](Sc3ccncc3)[C@H]1CSCN2

| bond | length (Å) |
| --- | --- |
| C1-O2 | 1.420 |
| O2-C3 | 1.419 |
| C3-C4 | 1.528 |
| C4-C5 | 1.525 |
| C5-C6 | 1.527 |
| C6-C7 | 1.527 |
| C7-S8 | 1.813 |
| S8-C9 | 1.755 |
| C9:C10 | 1.397 |
| C10:C11 | 1.386 |
| C11:N12 | 1.337 |
| N12:C13 | 1.334 |
| C13:C14 | 1.391 |
| C7-C15 | 1.538 |
| C15-C16 | 1.529 |
| C16-S17 | 1.805 |
| S17-C18 | 1.821 |
| C18-N19 | 1.443 |
| C15-C3 | 1.541 |
| N19-C3 | 1.462 |
| C14:C9 | 1.394 |
| C1-H20 | 1.092 |
| C1-H21 | 1.089 |
| C1-H22 | 1.086 |
| C4-H23 | 1.091 |
| C4-H24 | 1.090 |
| C5-H25 | 1.090 |
| C5-H26 | 1.092 |
| C6-H27 | 1.093 |
| C6-H28 | 1.090 |
| C7-H29 | 1.089 |
| C10-H30 | 1.081 |
| C11-H31 | 1.082 |
| C13-H32 | 1.083 |
| C14-H33 | 1.080 |
| C15-H34 | 1.093 |
| C16-H35 | 1.089 |
| C16-H36 | 1.090 |
| C18-H37 | 1.088 |
| C18-H38 | 1.087 |
| N19-H39 | 1.015 |

| angle | value (degrees) |
| --- | --- |
| C1-O2-C3 | 115.9 |
| O2-C3-C4 | 111.8 |
| O2-C3-C15 | 103.8 |
| O2-C3-N19 | 106.5 |
| C4-C3-C15 | 110.8 |
| C4-C3-N19 | 110.5 |
| C15-C3-N19 | 113.3 |
| C3-C4-C5 | 111.4 |
| C4-C5-C6 | 111.8 |
| C5-C6-C7 | 109.8 |
| C6-C7-S8 | 107.9 |
| C6-C7-C15 | 112.1 |
| S8-C7-C15 | 113.6 |
| C7-S8-C9 | 103.5 |

CO[C@]12CCC[C@@H](Sc3ccncc3)[C@@H]1CSCN2

| bond | length (Å) |
| --- | --- |
| C1-O2 | 1.418 |
| O2-C3 | 1.417 |
| C3-C4 | 1.525 |
| C4-C5 | 1.521 |
| C5-C6 | 1.523 |
| C6-C7 | 1.526 |
| C7-S8 | 1.820 |
| S8-C9 | 1.753 |
| C9:C10 | 1.393 |
| C10:C11 | 1.390 |
| C11:N12 | 1.333 |
| N12:C13 | 1.337 |
| C13:C14 | 1.386 |
| C7-C15 | 1.537 |
| C15-C16 | 1.527 |
| C16-S17 | 1.806 |
| S17-C18 | 1.817 |
| C18-N19 | 1.443 |
| C15-C3 | 1.549 |
| N19-C3 | 1.458 |
| C14:C9 | 1.397 |
| C1-H20 | 1.086 |
| C1-H21 | 1.089 |
| C1-H22 | 1.092 |
| C4-H23 | 1.094 |
| C4-H24 | 1.090 |
| C5-H25 | 1.092 |
| C5-H26 | 1.090 |
| C6-H27 | 1.094 |
| C6-H28 | 1.090 |
| C7-H29 | 1.091 |
| C10-H30 | 1.079 |
| C11-H31 | 1.083 |
| C13-H32 | 1.082 |
| C14-H33 | 1.081 |
| C15-H34 | 1.096 |
| C16-H35 | 1.090 |
| C16-H36 | 1.088 |
| C18-H37 | 1.088 |
| C18-H38 | 1.087 |
| N19-H39 | 1.012 |

| angle | value (degrees) |
| --- | --- |
| C1-O2-C3 | 115.7 |
| O2-C3-C4 | 111.9 |
| O2-C3-C15 | 104.6 |
| O2-C3-N19 | 108.7 |
| C4-C3-C15 | 110.3 |
| C4-C3-N19 | 107.7 |
| C15-C3-N19 | 113.7 |
| C3-C4-C5 | 111.3 |
| C4-C5-C6 | 110.4 |
| C5-C6-C7 | 111.4 |
| C6-C7-S8 | 110.2 |
| C6-C7-C15 | 111.3 |
| S8-C7-C15 | 108.3 |
| C7-S8-C9 | 103.6 |

CO[C@]12CCC[C@]1(C(=O)Oc1cc3ccccc3[nH]1)SCN2

| bond | length (Å) |
| --- | --- |
| C1-O2 | 1.417 |
| O2-C3 | 1.415 |
| C3-C4 | 1.521 |
| C4-C5 | 1.559 |
| C5-C6 | 1.560 |
| C6-C7 | 1.523 |
| C7-C8 | 1.523 |
| C8=O9 | 1.209 |
| C8-O10 | 1.349 |
| O10-C11 | 1.370 |
| C11:C12 | 1.361 |
| C12:C13 | 1.434 |
| C13:C14 | 1.400 |
| C14:C15 | 1.384 |
| C15:C16 | 1.405 |
| C16:C17 | 1.385 |
| C17:C18 | 1.392 |
| C18:N19 | 1.380 |
| C7-S20 | 1.809 |
| S20-C21 | 1.889 |
| C21-N22 | 1.451 |
| C7-C3 | 1.548 |
| N19:C11 | 1.371 |
| N22-C3 | 1.439 |
| C18:C13 | 1.411 |
| C1-H23 | 1.086 |
| C1-H24 | 1.089 |
| C1-H25 | 1.092 |
| C4-H26 | 1.088 |
| C4-H27 | 1.086 |
| C5-H28 | 1.087 |
| C5-H29 | 1.089 |
| C6-H30 | 1.085 |
| C6-H31 | 1.085 |
| C12-H32 | 1.075 |
| C14-H33 | 1.081 |
| C15-H34 | 1.081 |
| C16-H35 | 1.081 |
| C17-H36 | 1.081 |
| N19-H37 | 1.004 |
| C21-H38 | 1.086 |
| C21-H39 | 1.085 |
| N22-H40 | 1.012 |

| angle | value (degrees) |
| --- | --- |
| C1-O2-C3 | 114.5 |
| O2-C3-C4 | 109.6 |
| O2-C3-C7 | 104.7 |
| O2-C3-N22 | 108.4 |
| C4-C3-C7 | 101.7 |
| C4-C3-N22 | 122.6 |
| C7-C3-N22 | 108.2 |
| C3-C4-C5 | 102.1 |
| C4-C5-C6 | 107.5 |
| C5-C6-C7 | 101.3 |
| C6-C7-C8 | 111.1 |
| C6-C7-S20 | 125.5 |
| C6-C7-C3 | 101.0 |
| C8-C7-S20 | 103.7 |